# Bond dissociation enthalpy by substituent (calculated, gas phase, 298.15 K, ±0.6 kcal/mol)

substituent: molecule | product | bond dissociation enthalpy (kcal/mol)
H: CC(=O)Oc1ccc2cc[nH]c2c1 | CC(=O)Oc1[c]c2[nH]ccc2cc1 + [H] | 113.9
carbamoyl: CC(=O)Oc1ccc2c(C(N)=O)c[nH]c2c1 | CC(=O)Oc1[c]c2[nH]cc(C(N)=O)c2cc1 + [H] | 113.8
fluoro: CC(=O)Oc1ccc2c(F)c[nH]c2c1 | CC(=O)Oc1[c]c2[nH]cc(F)c2cc1 + [H] | 114.0
cyclopropyl: CC(=O)Oc1ccc2c(C3CC3)c[nH]c2c1 | CC(=O)Oc1[c]c2[nH]cc(C3CC3)c2cc1 + [H] | 113.8
vinyl: C=Cc1c[nH]c2cc(OC(C)=O)ccc12 | C=Cc1c[nH]c2[c]c(OC(C)=O)ccc12 + [H] | 113.8
nitro: CC(=O)Oc1ccc2c([N+](=O)[O-])c[nH]c2c1 | CC(=O)Oc1[c]c2[nH]cc([N+](=O)[O-])c2cc1 + [H] | 113.9
hydroxymethyl: CC(=O)Oc1ccc2c(CO)c[nH]c2c1 | CC(=O)Oc1[c]c2[nH]cc(CO)c2cc1 + [H] | 113.8
formyl: CC(=O)Oc1ccc2c(C=O)c[nH]c2c1 | CC(=O)Oc1[c]c2[nH]cc(C=O)c2cc1 + [H] | 113.8